Conformers, calculated (isolated molecules, atoms numbered as in the SMILES, hydrogens last, ±0.004 eV)

CC(=O)/C=C(\C)CC#N

conformer: shape | relative energy (eV)
- 1: C1-C2-C4-C5 167°; C4-C5-C7-C8 -1° | 0.000
- 2: C1-C2-C4-C5 166°; C4-C5-C7-C8 119° | 0.040
- 3: C1-C2-C4-C5 174°; C4-C5-C7-C8 -124° | 0.045
- 4: C1-C2-C4-C5 14°; C4-C5-C7-C8 128° | 0.133

18
CC(=O)/C=C(\C)CC#N conformer 1, 0.000 eV
C -0.98 1.72 2.14
C -1.17 0.67 1.08
O -2.23 0.08 0.96
C 0.01 0.43 0.21
C 0.18 -0.61 -0.62
C -0.79 -1.72 -0.85
C 1.43 -0.74 -1.46
C 2.40 0.34 -1.28
N 3.15 1.20 -1.13
H -0.11 1.48 2.76
H -1.87 1.80 2.75
H -0.77 2.68 1.66
H 0.80 1.16 0.30
H -1.31 -1.57 -1.80
H -1.55 -1.77 -0.07
H -0.26 -2.67 -0.92
H 1.15 -0.79 -2.51
H 1.92 -1.69 -1.22

18
CC(=O)/C=C(\C)CC#N conformer 2, 0.040 eV
C -0.41 -2.45 -1.75
C -0.53 -1.68 -0.46
O -1.28 -2.04 0.43
C 0.33 -0.47 -0.38
C 0.23 0.52 0.52
C -0.77 0.62 1.62
C 1.22 1.67 0.43
C 0.55 2.95 0.19
N 0.00 3.95 0.00
H 0.61 -2.82 -1.87
H -0.62 -1.80 -2.60
H -1.10 -3.29 -1.74
H 1.09 -0.39 -1.15
H -0.26 0.50 2.58
H -1.54 -0.13 1.55
H -1.22 1.62 1.63
H 1.76 1.75 1.37
H 1.94 1.50 -0.36

18
CC(=O)/C=C(\C)CC#N conformer 3, 0.045 eV
C -2.56 0.71 1.55
C -1.07 0.60 1.35
O -0.29 0.93 2.22
C -0.66 0.04 0.03
C 0.59 -0.05 -0.45
C 1.84 0.36 0.24
C 0.77 -0.62 -1.84
C 1.69 -1.76 -1.85
N 2.41 -2.67 -1.83
H -2.99 1.37 0.79
H -3.03 -0.27 1.43
H -2.77 1.10 2.54
H -1.48 -0.30 -0.59
H 2.42 -0.53 0.50
H 2.46 0.95 -0.45
H 1.64 0.93 1.14
H -0.18 -0.93 -2.27
H 1.20 0.15 -2.50

18
CC(=O)/C=C(\C)CC#N conformer 4, 0.133 eV
C -0.02 -0.49 -2.51
C -0.74 -1.29 -1.46
O -1.42 -2.25 -1.78
C -0.63 -0.99 -0.01
C -0.16 0.10 0.63
C 0.41 1.35 0.05
C -0.22 0.10 2.14
C 1.08 0.41 2.74
N 2.11 0.68 3.19
H -0.54 0.45 -2.69
H 1.00 -0.26 -2.21
H -0.02 -1.07 -3.43
H -1.04 -1.80 0.59
H -0.02 2.22 0.56
H 1.49 1.39 0.21
H 0.21 1.46 -1.01
H -0.56 -0.87 2.52
H -0.93 0.85 2.48

COC(=O)[C@@H]1CCC(=O)[C@@H](C(=O)OC)C1

- 1: C1-O2-C3-O4 0°; O2-C3-C5-C6 -58°; C8-C10-C11-O12 96°; C10-C11-O13-C14 175° | 0.000
- 2: C1-O2-C3-O4 0°; O2-C3-C5-C6 175°; C8-C10-C11-O12 96°; C10-C11-O13-C14 175° | 0.006
- 3: C1-O2-C3-O4 0°; O2-C3-C5-C6 -178°; C8-C10-C11-O12 100°; C10-C11-O13-C14 175° | 0.008
- 4: C1-O2-C3-O4 0°; O2-C3-C5-C6 172°; C8-C10-C11-O12 -97°; C10-C11-O13-C14 -176° | 0.044

COc1nncn1CC(=O)[C@@H]1NCNc2ccccc21

- 1: C1-O2-C3-N4 -4°; C6-N7-C8-C9 77°; N7-C8-C9-O10 -103°; C8-C9-C11-N12 45° | 0.000
- 2: C1-O2-C3-N4 -4°; C6-N7-C8-C9 103°; N7-C8-C9-O10 -18°; C8-C9-C11-N12 43° | 0.035
- 3: C1-O2-C3-N4 -6°; C6-N7-C8-C9 78°; N7-C8-C9-O10 -101°; C8-C9-C11-N12 41° | 0.035
- 4: C1-O2-C3-N4 3°; C6-N7-C8-C9 -109°; N7-C8-C9-O10 36°; C8-C9-C11-N12 72° | 0.052
- 5: C1-O2-C3-N4 3°; C6-N7-C8-C9 -80°; N7-C8-C9-O10 -12°; C8-C9-C11-N12 48° | 0.084

CO[C@@H]1C[C@@H]2[C@@H](O)CC[C@]2(NO)CCS1

- 1: C1-O2-C3-C4 -165°; C5-C6-O7-H24 65°; C9-C10-N11-O12 63°; C10-N11-O12-H30 -125° | 0.000
- 2: C1-O2-C3-C4 -165°; C5-C6-O7-H24 -63°; C9-C10-N11-O12 -52°; C10-N11-O12-H30 -127°; hydrogen bond N11-H···O7 2.22 Å | 0.025
- 3: C1-O2-C3-C4 -164°; C5-C6-O7-H24 180°; C9-C10-N11-O12 -48°; C10-N11-O12-H30 -128° | 0.054
- 4: C1-O2-C3-C4 66°; C5-C6-O7-H24 61°; C9-C10-N11-O12 178°; C10-N11-O12-H30 -111° | 0.055
- 5: C1-O2-C3-C4 -167°; C5-C6-O7-H24 -73°; C9-C10-N11-O12 -78°; C10-N11-O12-H30 126° | 0.079

CO[C@@H]1C[C@@H]2[C@H](O)CC[C@]2(NO)CCS1

- 1: C1-O2-C3-C4 -166°; C5-C6-O7-H24 -173°; C9-C10-N11-O12 62°; C10-N11-O12-H30 -125° | 0.000
- 2: C1-O2-C3-C4 -165°; C5-C6-O7-H24 68°; C9-C10-N11-O12 45°; C10-N11-O12-H30 131° | 0.084
- 3: C1-O2-C3-C4 -164°; C5-C6-O7-H24 -176°; C9-C10-N11-O12 -52°; C10-N11-O12-H30 -128° | 0.113
- 4: C1-O2-C3-C4 -165°; C5-C6-O7-H24 178°; C9-C10-N11-O12 -50°; C10-N11-O12-H30 -127° | 0.119
- 5: C1-O2-C3-C4 -164°; C5-C6-O7-H24 65°; C9-C10-N11-O12 155°; C10-N11-O12-H30 132° | 0.122

OC(O)(CC(F)(F)F)OC(F)(F)F

- 1: H14-O1-C2-O3 -178°; O1-C2-O3-H15 -41°; O1-C2-C4-C5 68°; C2-C4-C5-F6 -163°; O1-C2-O9-C10 43° | 0.000
- 2: H14-O1-C2-O3 42°; O1-C2-O3-H15 -173°; O1-C2-C4-C5 169°; C2-C4-C5-F6 -75°; O1-C2-O9-C10 -37° | 0.020
- 3: H14-O1-C2-O3 -177°; O1-C2-O3-H15 31°; O1-C2-C4-C5 -69°; C2-C4-C5-F6 44°; O1-C2-O9-C10 -85° | 0.040
- 4: H14-O1-C2-O3 -50°; O1-C2-O3-H15 -60°; O1-C2-C4-C5 55°; C2-C4-C5-F6 164°; O1-C2-O9-C10 -78° | 0.046
- 5: H14-O1-C2-O3 44°; O1-C2-O3-H15 72°; O1-C2-C4-C5 -58°; C2-C4-C5-F6 -48°; O1-C2-O9-C10 -29° | 0.076

17
OC(O)(CC(F)(F)F)OC(F)(F)F conformer 1, 0.000 eV
O 0.66 -0.66 1.31
C 0.62 -0.36 -0.03
O 1.84 -0.67 -0.57
C -0.41 -1.14 -0.84
C -1.85 -0.83 -0.53
F -2.64 -1.80 -1.01
F -2.09 -0.76 0.80
F -2.27 0.32 -1.06
O 0.29 1.03 -0.24
C 0.86 1.96 0.54
F 2.17 1.76 0.73
F 0.29 2.05 1.74
F 0.71 3.13 -0.06
H -0.20 -0.49 1.70
H 2.52 -0.39 0.05
H -0.25 -0.95 -1.89
H -0.24 -2.19 -0.63

17
OC(O)(CC(F)(F)F)OC(F)(F)F conformer 2, 0.020 eV
O -1.17 1.59 0.22
C -0.73 0.30 0.37
O -1.63 -0.38 1.16
C -0.60 -0.28 -1.04
C 0.12 -1.60 -1.12
F 1.44 -1.49 -0.97
F -0.10 -2.17 -2.30
F -0.31 -2.47 -0.18
O 0.52 0.22 1.08
C 1.47 1.17 0.90
F 2.60 0.71 1.40
F 1.67 1.47 -0.39
F 1.17 2.31 1.53
H -1.49 1.88 1.08
H -1.27 -1.25 1.36
H -0.07 0.42 -1.68
H -1.61 -0.42 -1.42

17
OC(O)(CC(F)(F)F)OC(F)(F)F conformer 3, 0.040 eV
O -0.50 1.52 -0.66
C 0.31 0.45 -0.36
O 1.60 0.79 -0.65
C -0.00 -0.81 -1.15
C -1.32 -1.48 -0.83
F -2.33 -0.59 -0.72
F -1.65 -2.32 -1.82
F -1.29 -2.19 0.29
O 0.12 0.08 1.03
C 0.82 0.73 1.98
F 0.20 0.54 3.14
F 2.06 0.26 2.10
F 0.91 2.04 1.76
H -1.40 1.31 -0.43
H 1.69 1.74 -0.50
H -0.02 -0.53 -2.20
H 0.79 -1.54 -0.99

17
OC(O)(CC(F)(F)F)OC(F)(F)F conformer 4, 0.046 eV
O -1.43 -0.20 -0.42
C -0.19 0.08 0.11
O 0.06 1.44 0.19
C 0.86 -0.70 -0.68
C 0.82 -0.46 -2.17
F 1.95 -0.90 -2.73
F -0.19 -1.07 -2.78
F 0.73 0.85 -2.47
O -0.04 -0.44 1.43
C -0.61 0.21 2.47
F -1.84 0.67 2.18
F -0.72 -0.65 3.47
F 0.11 1.24 2.89
H -2.08 0.33 0.05
H 0.02 1.79 -0.70
H 1.84 -0.42 -0.31
H 0.71 -1.77 -0.52